## Computed reaction thermochemistry (gas phase, 298.15 K, machine-learned potential, ±0.7 kcal/mol)

reaction: ΔH (kcal/mol) | Gibbs energy of reaction (kcal/mol)
- Clc1ccc(Cl)nn1 + ClCl ⇌ Clc1cc(Cl)c(Cl)nn1 + Cl: -26.1 | -25.9
- Clc1ccc(Cl)nn1 + O[N+](=O)[O-] ⇌ O=[N+]([O-])c1cc(Cl)nnc1Cl + O: -18.4 | -17.6
- FC(F)(F)c1ccc(-c2ccccc2)nn1 + ClCl ⇌ FC(F)(F)c1ccc(-c2ccccc2Cl)nn1 + Cl: -27.2 | -26.4
- FC(F)(F)c1ccc(-c2ccccc2)nn1 + O[N+](=O)[O-] ⇌ O=[N+]([O-])c1cc(-c2ccccc2)nnc1C(F)(F)F + O: -18.6 | -17.0
- FC(F)(F)c1ccc(-c2ccccc2)nn1 + O[N+](=O)[O-] ⇌ O=[N+]([O-])c1cccc(-c2ccc(C(F)(F)F)nn2)c1 + O: -29.7 | -28.1
- FC(F)(F)c1ccc(-c2ccccc2)nn1 + ClCl ⇌ FC(F)(F)c1ccc(-c2ccc(Cl)cc2)nn1 + Cl: -29.1 | -28.5
- FC(F)(F)c1ccc(Br)nn1 + O[N+](=O)[O-] ⇌ O=[N+]([O-])c1cc(Br)nnc1C(F)(F)F + O: -17.2 | -15.6
- FC(F)(F)c1ccc(Br)nn1 + C ⇌ Cc1ccc(Br)nn1 + FC(F)F: -1.0 | -3.3
- FC(F)(F)c1ccc(Br)nn1 + ClCl ⇌ FC(F)(F)c1nnc(Br)cc1Cl + Cl: -24.9 | -24.1
- FC(F)(F)c1ccc(Br)nn1 + ClCl ⇌ FC(F)(F)c1cc(Cl)c(Br)nn1 + Cl: -26.2 | -25.5
- FC(F)(F)c1ccc(C2CC2)nn1 + O[N+](=O)[O-] ⇌ O=[N+]([O-])c1cc(C2CC2)nnc1C(F)(F)F + O: -18.8 | -17.3
- FC(F)(F)c1ccc(C2CC2)nn1 + ClCl ⇌ FC(F)(F)c1ccc(C2CC2Cl)nn1 + Cl: -27.6 | -27.0
- FC(F)(F)c1ccc(C2CC2)nn1 + ClCl ⇌ FC(F)(F)c1ccc(C2(Cl)CC2)nn1 + Cl: -27.6 | -26.7
- FC(F)(F)c1ccc(C2CC2)nn1 + [H][H] ⇌ CCCc1ccc(C(F)(F)F)nn1: -34.3 | -26.9
- FC(F)(F)c1ccc(S)nn1 + O[N+](=O)[O-] ⇌ O=[N+]([O-])c1cc(S)nnc1C(F)(F)F + O: -17.8 | -16.2
- FC(F)(F)c1ccc(S)nn1 + ClCl ⇌ FC(F)(F)c1cc(Cl)c(S)nn1 + Cl: -27.6 | -26.8
- FC(F)(F)c1ccc(S)nn1 + ClCl ⇌ FC(F)(F)c1nnc(S)cc1Cl + Cl: -24.9 | -24.2
- FC(F)(F)c1ccc(S)nn1 + C ⇌ Cc1ccc(S)nn1 + FC(F)F: 0.3 | -2.0
- FC(F)(F)c1cccnn1 + C ⇌ Cc1cccnn1 + FC(F)F: 0.2 | -2.1
- FC(F)(F)c1cccnn1 + ClCl ⇌ FC(F)(F)c1cc(Cl)cnn1 + Cl: -27.4 | -26.9
- FC(F)(F)c1cccnn1 + O[N+](=O)[O-] ⇌ O=[N+]([O-])c1ccnnc1C(F)(F)F + O: -17.9 | -16.4
- FC(F)(F)c1cccnn1 + ClCl ⇌ FC(F)(F)c1ccc(Cl)nn1 + Cl: -28.3 | -27.9
- Fc1ccc(Br)nn1 + ClCl ⇌ Fc1cc(Cl)c(Br)nn1 + Cl: -26.0 | -25.4
- Fc1ccc(Br)nn1 + O[N+](=O)[O-] ⇌ O=[N+]([O-])c1cc(F)nnc1Br + O: -18.2 | -17.0
- Fc1ccc(Br)nn1 + O[N+](=O)[O-] ⇌ O=[N+]([O-])c1cc(Br)nnc1F + O: -18.0 | -16.8
- Fc1ccc(Br)nn1 + Cl ⇌ Fc1ccc(Cl)nn1 + Br: 0.6 | 0.7
- Fc1ccc(Cl)nn1 + ClCl ⇌ Fc1nnc(Cl)cc1Cl + Cl: -25.4 | -25.0
- Fc1ccc(Cl)nn1 + ClCl ⇌ Fc1cc(Cl)c(Cl)nn1 + Cl: -25.9 | -25.4
- Fc1ccc(Cl)nn1 + O[N+](=O)[O-] ⇌ O=[N+]([O-])c1cc(F)nnc1Cl + O: -18.1 | -16.9
- Fc1ccc(Cl)nn1 + O[N+](=O)[O-] ⇌ O=[N+]([O-])c1cc(Cl)nnc1F + O: -18.0 | -16.8
- Fc1ccc(S)nn1 + ClCl ⇌ Fc1nnc(S)cc1Cl + Cl: -25.7 | -25.3
- Fc1ccc(S)nn1 + ClCl ⇌ Fc1cc(Cl)c(S)nn1 + Cl: -27.6 | -26.9
- Fc1ccc(S)nn1 + O[N+](=O)[O-] ⇌ O=[N+]([O-])c1cc(S)nnc1F + O: -18.8 | -17.6
- Fc1ccc(S)nn1 + O[N+](=O)[O-] ⇌ O=[N+]([O-])c1cc(F)nnc1S + O: -22.6 | -20.8
- N#Cc1ccc(-c2ccccc2)nn1 + O ⇌ NC(=O)c1ccc(-c2ccccc2)nn1: -26.1 | -14.6
- N#Cc1ccc(-c2ccccc2)nn1 + ClCl ⇌ N#Cc1nnc(-c2ccccc2)cc1Cl + Cl: -26.8 | -26.1
- N#Cc1ccc(-c2ccccc2)nn1 + C ⇌ C#N + Cc1ccc(-c2ccccc2)nn1: 2.8 | 1.7
- N#Cc1ccc(-c2ccccc2)nn1 + ClCl ⇌ N#Cc1ccc(-c2ccc(Cl)cc2)nn1 + Cl: -29.0 | -28.4
- N#Cc1ccc(Br)nn1 + O[N+](=O)[O-] ⇌ N#Cc1cc([N+](=O)[O-])c(Br)nn1 + O: -17.5 | -16.3
- N#Cc1ccc(Br)nn1 + ClCl ⇌ N#Cc1nnc(Br)cc1Cl + Cl: -26.1 | -25.6
- N#Cc1ccc(Br)nn1 + O[N+](=O)[O-] ⇌ N#Cc1nnc(Br)cc1[N+](=O)[O-] + O: -18.2 | -16.9
- N#Cc1ccc(Br)nn1 + C ⇌ C#N + Cc1ccc(Br)nn1: 1.2 | 0.2
- N#Cc1ccc(C=O)nn1 + CO ⇌ COC(O)c1ccc(C#N)nn1: -12.2 | 0.5
- N#Cc1ccc(C=O)nn1 + OO ⇌ N#Cc1ccc(C(=O)O)nn1 + O: -87.1 | -85.4
- N#Cc1ccc(C=O)nn1 + O[N+](=O)[O-] ⇌ N#Cc1cc([N+](=O)[O-])c(C=O)nn1 + O: -16.2 | -15.0
- N#Cc1ccc(C=O)nn1 + NO ⇌ N#Cc1ccc(C=NO)nn1 + O: -12.7 | -11.1